**Bond dissociation enthalpy by substituent (calculated, isolated molecules, 298.15 K, machine-learned potential, ±1.9 kJ/mol)**

substituent,molecule,product,bond dissociation enthalpy (kJ/mol)
ethynyl,C#CCC#CCC(C)C,C#C[CH2] + [C]#CCC(C)C,462.1
phenyl,CC(C)CC#CCc1ccccc1,[C]#CCC(C)C + [CH2]c1ccccc1,465.4
cyano,CC(C)CC#CCC#N,[C]#CCC(C)C + [CH2]C#N,477.8
acetyl,CC(=O)CC#CCC(C)C,[CH2]C(C)=O + [C]#CCC(C)C,493.8
carboxy,CC(C)CC#CCC(=O)O,[C]#CCC(C)C + [CH2]C(=O)O,496.5
hydroxy,CC(C)CC#CCO,[C]#CCC(C)C + [CH2]O,498.5
chloro,CC(C)CC#CCCl,[C]#CCC(C)C + [CH2]Cl,502.2
nitro,CC(C)CC#CC[N+](=O)[O-],[C]#CCC(C)C + [CH2][N+](=O)[O-],505.2
acetoxy,CC(=O)OCC#CCC(C)C,[CH2]OC(C)=O + [C]#CCC(C)C,506.3
cyclopropyl,CC(C)CC#CCC1CC1,[C]#CCC(C)C + [CH2]C1CC1,509.8
carbamoyl,CC(C)CC#CCC(N)=O,[C]#CCC(C)C + [CH2]C(N)=O,510.2
bromo,CC(C)CC#CCBr,[C]#CCC(C)C + [CH2]Br,510.3
fluoro,CC(C)CC#CCF,[C]#CCC(C)C + [CH2]F,514.9
methyl,CCC#CCC(C)C,[CH2]C + [C]#CCC(C)C,517.5
ethyl,CCCC#CCC(C)C,[CH2]CC + [C]#CCC(C)C,520.9
H,CC#CCC(C)C,[CH3] + [C]#CCC(C)C,523.2
isopropyl,CC(C)CC#CCC(C)C,[CH2]C(C)C + [C]#CCC(C)C,523.8
aminomethyl,CC(C)CC#CCCN,[C]#CCC(C)C + [CH2]CN,524.8
trifluoromethyl,CC(C)CC#CCC(F)(F)F,[C]#CCC(C)C + [CH2]C(F)(F)F,525.9
tert-butyl,CC(C)CC#CCC(C)(C)C,[C]#CCC(C)C + [CH2]C(C)(C)C,527.0